**Computed deprotonation enthalpies of COC1NCCCC1Oc1nnns1 (isolated molecules, 298.15 K, from a machine-learned potential, ±0.6 kcal/mol)**

ion formed: atom, deprotonation enthalpy (kcal/mol)
- COC1[N-]CCCC1Oc1nnns1: N, 370.3